Isomers of C8H7N3O2, computed (gas phase, 298.15 K, machine-learned potential, ±0.6 kcal/mol)

isomer: relative enthalpy (kcal/mol)
O=C1NC(=O)[C@H](c2ccncc2)N1: 0.0
Nc1nc(=O)[nH]cc1-c1ccco1: 20.7
N#CCN(C(=O)O)c1ccncc1: 23.7
[N-]=[N+]=Nc1cccc(CC(=O)O)c1: 48.3
N#CNC(=O)NOc1ccccc1: 66.3
[N-]=[N+]=NC(=O)COc1ccccc1: 69.8
N=C=NCc1ccc([N+](=O)[O-])cc1: 102.3
N#CCc1cccc(N[N+](=O)[O-])c1: 103.5